Calculated proton affinities of CC(=O)Nc1ccc(S)nc1 (gas phase, 298.15 K, from a machine-learned potential, ±0.02 eV)

ion formed: atom, proton affinity (eV)
CC(=O)Nc1ccc(S)[nH+]c1: N, 9.719
CC(=[OH+])Nc1ccc(S)nc1: O, 9.021
CC(=O)Nc1ccc([SH2+])nc1: S, 8.315